**Deprotonation enthalpies (calculated, gas phase, 298.15 K, from a machine-learned potential, ±2 kJ/mol)**

C#CN1CCC(C=C)CC1:

ion formed	atom	deprotonation enthalpy (kJ/mol)
[C-]#CN1CCC(C=C)CC1	C	1593.3

C#CN1CCC(CN)CC1:

ion formed	atom	deprotonation enthalpy (kJ/mol)
[C-]#CN1CCC(CN)CC1	C	1592.8
C#CN1CCC(C[NH-])CC1	N	1633.8

C#CN1CCC(Cc2ccccc2)CC1:

ion formed	atom	deprotonation enthalpy (kJ/mol)
[C-]#CN1CCC(Cc2ccccc2)CC1	C	1592.6

C#CN1CCC(N)CC1:

ion formed	atom	deprotonation enthalpy (kJ/mol)
[C-]#CN1CCC(N)CC1	C	1591.0
C#CN1CCC([NH-])CC1	N	1626.7

C#CN1CCC(NC(C)=O)CC1:

ion formed	atom	deprotonation enthalpy (kJ/mol)
C#CN1CCC([N-]C(C)=O)CC1	N	1450.5
C#CN1CCC(NC([CH2-])=O)CC1	C	1530.2
[C-]#CN1CCC(NC(C)=O)CC1	C	1556.2

C#CN1CCC(O)CC1:

ion formed	atom	deprotonation enthalpy (kJ/mol)
C#CN1CCC([O-])CC1	O	1534.3
[C-]#CN1CCC(O)CC1	C	1587.1